Bond strengths (computed, gas phase, 298.15 K, some bonds left out, ±0.5 kcal/mol):

**CC(=O)Nc1ccc(-c2ccccc2)[nH]1**

bond: radicals formed | bond dissociation enthalpy (kcal/mol)
C-C: [CH3] + O=[C]Nc1ccc(-c2ccccc2)[nH]1 | 90.7
C-N: C[C]=O + [NH]c1ccc(-c2ccccc2)[nH]1 | 73.1
C-N: CC([NH])=O + [c]1ccc(-c2ccccc2)[nH]1 | 119.4
C-C: CC(=O)Nc1cc[c][nH]1 + [c]1ccccc1 | 127.3
C-H: [CH2]C(=O)Nc1ccc(-c2ccccc2)[nH]1 + [H] | 97.0
N-H: CC(=O)[N]c1ccc(-c2ccccc2)[nH]1 + [H] | 79.6
C-H: CC(=O)Nc1[c]cc(-c2ccccc2)[nH]1 + [H] | 120.0
C-H: CC(=O)Nc1c[c]c(-c2ccccc2)[nH]1 + [H] | 119.1
C-H: CC(=O)Nc1ccc(-c2[c]cccc2)[nH]1 + [H] | 112.0
C-H: CC(=O)Nc1ccc(-c2c[c]ccc2)[nH]1 + [H] | 112.4
C-H: CC(=O)Nc1ccc(-c2cc[c]cc2)[nH]1 + [H] | 113.1
N-H: CC(=O)NC1=CC=C(c2ccccc2)[N]1 + [H] | 80.5

**CC(=O)Nc1ccc(C#N)[nH]1**

C-C: [CH3] + N#Cc1ccc(N[C]=O)[nH]1 | 91.5
C-N: C[C]=O + N#Cc1ccc([NH])[nH]1 | 76.7
C-N: CC([NH])=O + N#Cc1cc[c][nH]1 | 119.7
C-C: CC(=O)Nc1cc[c][nH]1 + [C]#N | 142.3
C-H: [CH2]C(=O)Nc1ccc(C#N)[nH]1 + [H] | 97.7
N-H: CC(=O)[N]c1ccc(C#N)[nH]1 + [H] | 86.0
C-H: CC(=O)Nc1[c]cc(C#N)[nH]1 + [H] | 120.6
C-H: CC(=O)Nc1c[c]c(C#N)[nH]1 + [H] | 120.6
N-H: CC(=O)NC1=CC=C(C#N)[N]1 + [H] | 86.6

**CC(=O)Nc1ccc(C)[nH]1**

C-C: [CH3] + Cc1ccc(N[C]=O)[nH]1 | 90.2
C-N: C[C]=O + Cc1ccc([NH])[nH]1 | 73.7
C-N: CC([NH])=O + Cc1cc[c][nH]1 | 118.8
C-C: CC(=O)Nc1cc[c][nH]1 + [CH3] | 111.5
C-H: [CH2]C(=O)Nc1ccc(C)[nH]1 + [H] | 97.0
N-H: CC(=O)[N]c1ccc(C)[nH]1 + [H] | 80.5
C-H: CC(=O)Nc1[c]cc(C)[nH]1 + [H] | 119.8
C-H: CC(=O)Nc1c[c]c(C)[nH]1 + [H] | 119.4
C-H: [CH2]c1ccc(NC(C)=O)[nH]1 + [H] | 86.3

**CC(=O)Nc1ccc(CN)[nH]1**

C-C: [CH3] + NCc1ccc(N[C]=O)[nH]1 | 89.8
C-N: C[C]=O + [NH]c1ccc(CN)[nH]1 | 73.5
C-N: CC([NH])=O + NCc1cc[c][nH]1 | 117.7
C-C: CC(=O)Nc1cc[c][nH]1 + [CH2]N | 104.1
C-N: [CH2]c1ccc(NC(C)=O)[nH]1 + [NH2] | 70.5
C-H: [CH2]C(=O)Nc1ccc(CN)[nH]1 + [H] | 97.2
N-H: CC(=O)[N]c1ccc(CN)[nH]1 + [H] | 81.3
C-H: CC(=O)Nc1[c]cc(CN)[nH]1 + [H] | 119.8
C-H: CC(=O)Nc1c[c]c(CN)[nH]1 + [H] | 119.4
C-H: CC(=O)Nc1ccc([CH]N)[nH]1 + [H] | 82.0
N-H: CC(=O)Nc1ccc(C[NH])[nH]1 + [H] | 101.0
N-H: CC(=O)NC1=CC=C(CN)[N]1 + [H] | 83.8

**CC(=O)Nc1ccc(N(C)C)[nH]1**

C-C: [CH3] + CN(C)c1ccc(N[C]=O)[nH]1 | 90.2
C-N: C[C]=O + CN(C)c1ccc([NH])[nH]1 | 71.2
C-N: CC([NH])=O + CN(C)c1cc[c][nH]1 | 118.1
C-N: CC(=O)Nc1cc[c][nH]1 + C[N]C | 101.2
C-N: C[N]c1ccc(NC(C)=O)[nH]1 + [CH3] | 59.1
C-H: [CH2]C(=O)Nc1ccc(N(C)C)[nH]1 + [H] | 96.5
N-H: CC(=O)[N]c1ccc(N(C)C)[nH]1 + [H] | 74.5
C-H: CC(=O)Nc1[c]cc(N(C)C)[nH]1 + [H] | 119.2
C-H: CC(=O)Nc1c[c]c(N(C)C)[nH]1 + [H] | 119.6
C-H: [CH2]N(C)c1ccc(NC(C)=O)[nH]1 + [H] | 91.6
N-H: CC(=O)NC1=CC=C(N(C)C)[N]1 + [H] | 70.5

**CC(=O)Nc1ccc(O)[nH]1**

C-C: [CH3] + O=[C]Nc1ccc(O)[nH]1 | 90.2
C-N: C[C]=O + [NH]c1ccc(O)[nH]1 | 71.4
C-N: CC([NH])=O + Oc1cc[c][nH]1 | 118.3
C-O: CC(=O)Nc1cc[c][nH]1 + [OH] | 114.9
C-H: [CH2]C(=O)Nc1ccc(O)[nH]1 + [H] | 96.8
N-H: CC(=O)[N]c1ccc(O)[nH]1 + [H] | 77.6
C-H: CC(=O)Nc1[c]cc(O)[nH]1 + [H] | 119.9
C-H: CC(=O)Nc1c[c]c(O)[nH]1 + [H] | 120.4
O-H: CC(=O)Nc1ccc([O])[nH]1 + [H] | 64.7
N-H: CC(=O)NC1=CC=C(O)[N]1 + [H] | 72.2

**CC(=O)Nc1ccc(S(C)(=O)=O)[nH]1**

C-C: [CH3] + CS(=O)(=O)c1ccc(N[C]=O)[nH]1 | 91.2
C-N: C[C]=O + CS(=O)(=O)c1ccc([NH])[nH]1 | 77.3
C-N: CC([NH])=O + CS(=O)(=O)c1cc[c][nH]1 | 118.7
C-S: CC(=O)Nc1cc[c][nH]1 + C[S](=O)=O | 91.1
C-S: CC(=O)Nc1ccc([S](=O)=O)[nH]1 + [CH3] | 71.7
C-H: [CH2]C(=O)Nc1ccc(S(C)(=O)=O)[nH]1 + [H] | 97.7
N-H: CC(=O)[N]c1ccc(S(C)(=O)=O)[nH]1 + [H] | 87.2
C-H: CC(=O)Nc1[c]cc(S(C)(=O)=O)[nH]1 + [H] | 120.2
C-H: CC(=O)Nc1c[c]c(S(C)(=O)=O)[nH]1 + [H] | 120.9
C-H: [CH2]S(=O)(=O)c1ccc(NC(C)=O)[nH]1 + [H] | 103.0
N-H: CC(=O)NC1=CC=C(S(C)(=O)=O)[N]1 + [H] | 88.1

**CC(=O)Nc1ccc([N+](=O)[O-])[nH]1**

C-C: [CH3] + O=[C]Nc1ccc([N+](=O)[O-])[nH]1 | 91.5
C-N: C[C]=O + [NH]c1ccc([N+](=O)[O-])[nH]1 | 76.5
C-N: CC([NH])=O + O=[N+]([O-])c1cc[c][nH]1 | 119.4
C-H: [CH2]C(=O)Nc1ccc([N+](=O)[O-])[nH]1 + [H] | 97.7
N-H: CC(=O)[N]c1ccc([N+](=O)[O-])[nH]1 + [H] | 87.1
C-H: CC(=O)Nc1[c]cc([N+](=O)[O-])[nH]1 + [H] | 120.5
C-H: CC(=O)Nc1c[c]c([N+](=O)[O-])[nH]1 + [H] | 121.8
N-H: CC(=O)NC1=CC=C([N+](=O)[O-])[N]1 + [H] | 88.7
C-N: CC(=O)Nc1cc[c][nH]1 + O=[N+][O-] | 81.9